Calculated positions (Å), a relaxed molecule. Atoms in the order of the SMILES, hydrogens last

C1: at (1.19, -1.19, -1.04)
N2: at (0.57, 0.09, -0.74)
C3: at (1.27, 0.91, 0.13)
C4: at (0.85, 1.84, 0.99)
F5: at (-0.46, 2.11, 1.21)
C6: at (-0.87, 0.06, -0.66)
C7: at (-1.41, -0.59, 0.59)
O8: at (-0.77, -1.16, 1.42)
O9: at (-2.75, -0.47, 0.64)
H10: at (0.74, -1.60, -1.93)
H11: at (1.10, -1.90, -0.22)
H12: at (2.25, -1.03, -1.24)
H13: at (2.35, 0.80, 0.07)
H14: at (1.51, 2.46, 1.56)
H15: at (-1.25, -0.49, -1.52)
H16: at (-1.27, 1.07, -0.72)
H17: at (-3.04, -0.91, 1.46)

Bonds of each atom but hydrogen, with their lengths:
C1: N2 1.45, H10 1.08, H11 1.09, H12 1.09
N2: C1 1.45, C3 1.39, C6 1.44
C3: N2 1.39, C4 1.33, H13 1.09
C4: C3 1.33, F5 1.36, H14 1.07
F5: C4 1.36
C6: N2 1.44, C7 1.51, H15 1.09, H16 1.09
C7: C6 1.51, O8 1.19, O9 1.35
O8: C7 1.19
O9: C7 1.35, H17 0.97

Double bonds: C3=C4, C7=O8

SMILES: CN(/C=C\F)CC(=O)O